# Electron affinities of radicals (computed, isolated molecules, 298.15 K, from a machine-learned potential, ±0.6 kcal/mol)

{"radical": "CC(C)(C)N1CC[C](C(N)=O)CC1=O", "anion": "CC(C)(C)N1CC[C-](C(N)=O)CC1=O", "electron_affinity_kcal_per_mol": 38.4}
{"radical": "CC(C)(C)N1CCC(C([NH])=O)CC1=O", "anion": "CC(C)(C)N1CCC(C([NH-])=O)CC1=O", "electron_affinity_kcal_per_mol": 73.4}
{"radical": "CC(C)(C)N1CCC(C(N)=O)[CH]C1=O", "anion": "CC(C)(C)N1CCC(C(N)=O)[CH-]C1=O", "electron_affinity_kcal_per_mol": 45.0}
{"radical": "C[Si](C)(C)[CH]C(=O)C(=O)CC(N)=O", "anion": "C[Si](C)(C)[CH-]C(=O)C(=O)CC(N)=O", "electron_affinity_kcal_per_mol": 74.5}
{"radical": "C[Si](C)(C)CC(=O)C(=O)[CH]C(N)=O", "anion": "C[Si](C)(C)CC(=O)C(=O)[CH-]C(N)=O", "electron_affinity_kcal_per_mol": 74.8}
{"radical": "C[Si](C)(C)CC(=O)C(=O)CC([NH])=O", "anion": "C[Si](C)(C)CC(=O)C(=O)CC([NH-])=O", "electron_affinity_kcal_per_mol": 81.4}
{"radical": "CC1([N]O)CNCC1F", "anion": "CC1([N-]O)CNCC1F", "electron_affinity_kcal_per_mol": 19.1}
{"radical": "CC1(N[O])CNCC1F", "anion": "CC1(N[O-])CNCC1F", "electron_affinity_kcal_per_mol": 24.0}
{"radical": "CC1(NO)C[N]CC1F", "anion": "CC1(NO)C[N-]CC1F", "electron_affinity_kcal_per_mol": 27.1}
{"radical": "[C]#Cc1nc(N)cc(C(N)=O)n1", "anion": "[C-]#Cc1nc(N)cc(C(N)=O)n1", "electron_affinity_kcal_per_mol": 84.0}
{"radical": "C#Cc1nc([NH])cc(C(N)=O)n1", "anion": "C#Cc1nc([NH-])cc(C(N)=O)n1", "electron_affinity_kcal_per_mol": 73.4}